Bond dissociation enthalpies (computed, isolated molecules, 298.15 K, machine-learned potential, ±0.02 eV)

**CCN(C(N)c1ccncn1)C1(N)CCOC1**

bond	radicals formed	bond dissociation enthalpy (eV)
C-N	CC[N]C1(N)CCOC1 + N[CH]c1ccncn1	2.489
C-N	CCN([CH]c1ccncn1)C1(N)CCOC1 + [NH2]	3.002
C-H	CCN([C](N)c1ccncn1)C1(N)CCOC1 + [H]	3.071
C-N	CC[N]C(N)c1ccncn1 + N[C]1CCOC1	3.301
C-N	[CH2]C + NC([N]C1(N)CCOC1)c1ccncn1	3.425
C-C	[CH3] + [CH2]N(C(N)c1ccncn1)C1(N)CCOC1	3.479
C-N	CCN([C]1CCOC1)C(N)c1ccncn1 + [NH2]	3.540
C-H	C[CH]N(C(N)c1ccncn1)C1(N)CCOC1 + [H]	3.989
C-C	CCN([CH]N)C1(N)CCOC1 + [c]1ccncn1	3.999
C-H	CCN(C(N)c1ccncn1)C1(N)C[CH]OC1 + [H]	4.063
C-H	CCN(C(N)c1ccncn1)C1(N)[CH]OCC1 + [H]	4.101
C-H	CCN(C(N)c1ccncn1)C1(N)[CH]COC1 + [H]	4.220
N-H	CCN(C([NH])c1ccncn1)C1(N)CCOC1 + [H]	4.358
C-H	[CH2]CN(C(N)c1ccncn1)C1(N)CCOC1 + [H]	4.369
N-H	CCN(C(N)c1ccncn1)C1([NH])CCOC1 + [H]	4.395
C-H	CCN(C(N)c1c[c]ncn1)C1(N)CCOC1 + [H]	4.650
C-H	CCN(C(N)c1ccn[c]n1)C1(N)CCOC1 + [H]	4.714
C-H	CCN(C(N)c1[c]cncn1)C1(N)CCOC1 + [H]	4.959

**C#Cc1cccc(OCC2CC2)c1**

bond	radicals formed	bond dissociation enthalpy (eV)
C-O	C#Cc1cccc([O])c1 + [CH2]C1CC1	2.849
C-H	C#Cc1cccc(O[CH]C2CC2)c1 + [H]	4.111
C-C	C#Cc1cccc(O[CH2])c1 + [CH]1CC1	4.226
C-O	C#Cc1c[c]ccc1 + [O]CC1CC1	4.413
C-H	C#Cc1cccc(OC[C]2CC2)c1 + [H]	4.678
C-H	C#Cc1cccc(OCC2[CH]C2)c1 + [H]	4.726
C-H	C#Cc1c[c]cc(OCC2CC2)c1 + [H]	4.893
C-H	C#Cc1cc[c]c(OCC2CC2)c1 + [H]	4.900
C-H	C#Cc1[c]c(OCC2CC2)ccc1 + [H]	4.934
C-H	C#Cc1[c]ccc(OCC2CC2)c1 + [H]	4.982
C-H	[C]#Cc1cccc(OCC2CC2)c1 + [H]	5.643
C-C	[C]#C + [c]1cccc(OCC2CC2)c1	6.051

**O=CCOc1cccc(O)c1**

bond	radicals formed	bond dissociation enthalpy (eV)
C-O	[CH2]C=O + [O]c1cccc(O)c1	2.469
C-C	[CH]=O + [CH2]Oc1cccc(O)c1	3.434
C-H	O=C[CH]Oc1cccc(O)c1 + [H]	3.683
O-H	[O]c1cccc(OCC=O)c1 + [H]	3.780
C-H	O=[C]COc1cccc(O)c1 + [H]	3.894
C-O	[O]CC=O + Oc1c[c]ccc1	4.410
C-O	O=CCOc1c[c]ccc1 + [OH]	4.844
C-H	O=CCOc1c[c]cc(O)c1 + [H]	4.895
C-H	O=CCOc1[c]ccc(O)c1 + [H]	4.928
C-H	O=CCOc1[c]c(O)ccc1 + [H]	4.934
C-H	O=CCOc1cc[c]c(O)c1 + [H]	4.965

**OCPCC(F)(F)F**

bond	radicals formed	bond dissociation enthalpy (eV)
C-P	[CH2]O + FC(F)(F)C[PH]	2.945
C-P	OC[PH] + [CH2]C(F)(F)F	3.262
P-H	OC[P]CC(F)(F)F + [H]	3.562
C-O	[OH] + [CH2]PCC(F)(F)F	3.822
C-H	O[CH]PCC(F)(F)F + [H]	3.919
C-C	[CH2]PCO + F[C](F)F	4.109
C-H	OCP[CH]C(F)(F)F + [H]	4.234
O-H	[O]CPCC(F)(F)F + [H]	4.273
C-F	OCPC[C](F)F + [F]	5.488

**COC(=O)CC(=O)C(=O)C[N+](=O)[O-]**

bond	radicals formed	bond dissociation enthalpy (eV)
C-N	[CH2]C(=O)C(=O)CC(=O)OC + O=[N+][O-]	2.130
C-C	COC(=O)C[C]=O + O=[C]C[N+](=O)[O-]	3.293
C-C	COC(=O)CC(=O)[C]=O + [CH2][N+](=O)[O-]	3.403
C-C	[CH2]C(=O)OC + O=[C]C(=O)C[N+](=O)[O-]	3.408
C-C	CO[C]=O + [CH2]C(=O)C(=O)C[N+](=O)[O-]	3.696
C-O	[CH3] + [O]C(=O)CC(=O)C(=O)C[N+](=O)[O-]	3.938
C-H	COC(=O)[CH]C(=O)C(=O)C[N+](=O)[O-] + [H]	4.161
C-H	COC(=O)CC(=O)C(=O)[CH][N+](=O)[O-] + [H]	4.220
C-H	[CH2]OC(=O)CC(=O)C(=O)C[N+](=O)[O-] + [H]	4.358
C-O	C[O] + O=[C]CC(=O)C(=O)C[N+](=O)[O-]	4.405

**CC(C)CNC(=O)C(N)C(=O)O**

bond	radicals formed	bond dissociation enthalpy (eV)
C-C	CC(C)CN[C]=O + N[CH]C(=O)O	3.177
C-H	CC(C)CNC(=O)[C](N)C(=O)O + [H]	3.452
C-C	C[CH]C + [CH2]NC(=O)C(N)C(=O)O	3.591
C-N	CC(C)CNC(=O)[CH]C(=O)O + [NH2]	3.624
C-C	CC(C)CNC(=O)[CH]N + O=[C]O	3.648
C-C	[CH3] + C[CH]CNC(=O)C(N)C(=O)O	3.895
C-H	CC(C)[CH]NC(=O)C(N)C(=O)O + [H]	4.075
C-H	C[C](C)CNC(=O)C(N)C(=O)O + [H]	4.234
C-N	[CH2]C(C)C + [NH]C(=O)C(N)C(=O)O	4.378
N-H	CC(C)CNC(=O)C([NH])C(=O)O + [H]	4.395
C-H	[CH2]C(C)CNC(=O)C(N)C(=O)O + [H]	4.422
C-N	CC(C)C[NH] + NC([C]=O)C(=O)O	4.553
N-H	CC(C)C[N]C(=O)C(N)C(=O)O + [H]	4.906
O-H	CC(C)CNC(=O)C(N)C([O])=O + [H]	4.974
C-O	CC(C)CNC(=O)C(N)[C]=O + [OH]	4.992

**COCOC(=O)NCC(C)(C)C**

bond	radicals formed	bond dissociation enthalpy (eV)
C-C	[CH2]NC(=O)OCOC + C[C](C)C	3.559
C-O	[CH3] + CC(C)(C)CNC(=O)OC[O]	3.583
C-C	COCOC(=O)NC[C](C)C + [CH3]	3.842
C-O	C[O] + [CH2]OC(=O)NCC(C)(C)C	3.877
C-O	[CH2]OC + CC(C)(C)CNC([O])=O	3.906
C-H	COCOC(=O)N[CH]C(C)(C)C + [H]	4.183
C-O	COC[O] + CC(C)(C)CN[C]=O	4.198
C-H	[CH2]OCOC(=O)NCC(C)(C)C + [H]	4.236
C-N	COCOC([NH])=O + [CH2]C(C)(C)C	4.284
C-H	CO[CH]OC(=O)NCC(C)(C)C + [H]	4.289
C-N	COCO[C]=O + CC(C)(C)C[NH]	4.399
C-H	[CH2]C(C)(C)CNC(=O)OCOC + [H]	4.438
N-H	COCOC(=O)[N]CC(C)(C)C + [H]	4.680

**NC(N)C(=O)NCBr**

bond	radicals formed	bond dissociation enthalpy (eV)
C-Br	[CH2]NC(=O)C(N)N + [Br]	2.772
C-N	[NH2] + N[CH]C(=O)NCBr	3.366
C-H	N[C](N)C(=O)NCBr + [H]	3.494
C-C	N[CH]N + O=[C]NCBr	3.691
C-H	NC(N)C(=O)N[CH]Br + [H]	4.142
C-N	[NH]C(=O)C(N)N + [CH2]Br	4.313
C-N	NC(N)[C]=O + [NH]CBr	4.328
N-H	[NH]C(N)C(=O)NCBr + [H]	4.379
N-H	NC(N)C(=O)[N]CBr + [H]	4.879